Conformers, computed (isolated molecules, atoms numbered as in the SMILES, hydrogens last, ±0.4 kJ/mol)

C=CCCC(=O)OCc1ccc(C#N)cc1:

| conformer | shape | relative energy (kJ/mol) |
| --- | --- | --- |
| 1 | C1-C2-C3-C4 113°; C2-C3-C4-C5 -62°; C3-C4-C5-O6 -64°; C4-C5-O7-C8 -173°; C5-O7-C8-C9 81° | 0.00 |
| 2 | C1-C2-C3-C4 -114°; C2-C3-C4-C5 -67°; C3-C4-C5-O6 -11°; C4-C5-O7-C8 -180°; C5-O7-C8-C9 84° | 3.33 |
| 3 | C1-C2-C3-C4 -117°; C2-C3-C4-C5 -67°; C3-C4-C5-O6 -18°; C4-C5-O7-C8 177°; C5-O7-C8-C9 -84° | 3.38 |
| 4 | C1-C2-C3-C4 118°; C2-C3-C4-C5 180°; C3-C4-C5-O6 4°; C4-C5-O7-C8 -177°; C5-O7-C8-C9 84° | 4.36 |

COC(=O)c1ccc2ccc(C(=O)O)nc2c1:

| conformer | shape | relative energy (kJ/mol) |
| --- | --- | --- |
| 1 | C1-O2-C3-O4 0°; O2-C3-C5-C6 -180°; C10-C11-C12-O13 0°; C11-C12-O14-H25 0°; hydrogen bond O14-H···N15 1.99 Å | 0.00 |
| 2 | C1-O2-C3-O4 -1°; O2-C3-C5-C6 0°; C10-C11-C12-O13 -1°; C11-C12-O14-H25 0°; hydrogen bond O14-H···N15 1.99 Å | 1.63 |
| 3 | C1-O2-C3-O4 0°; O2-C3-C5-C6 -180°; C10-C11-C12-O13 0°; C11-C12-O14-H25 -180° | 15.01 |
| 4 | C1-O2-C3-O4 0°; O2-C3-C5-C6 0°; C10-C11-C12-O13 0°; C11-C12-O14-H25 -180° | 17.23 |

C=C[C@H](OC(=O)CC(=C)C)[S@@](C)=O:

| conformer | shape | relative energy (kJ/mol) |
| --- | --- | --- |
| 1 | C1-C2-C3-O4 -1°; C2-C3-O4-C5 135°; C3-O4-C5-O6 -11°; O4-C5-C7-C8 51°; C5-C7-C8-C9 -121° | 0.00 |
| 2 | C1-C2-C3-O4 -1°; C2-C3-O4-C5 129°; C3-O4-C5-O6 -4°; O4-C5-C7-C8 -83°; C5-C7-C8-C9 1° | 0.07 |
| 3 | C1-C2-C3-O4 -128°; C2-C3-O4-C5 159°; C3-O4-C5-O6 -1°; O4-C5-C7-C8 -172°; C5-C7-C8-C9 -115° | 1.24 |
| 4 | C1-C2-C3-O4 -128°; C2-C3-O4-C5 160°; C3-O4-C5-O6 -2°; O4-C5-C7-C8 173°; C5-C7-C8-C9 114° | 1.70 |
| 5 | C1-C2-C3-O4 -129°; C2-C3-O4-C5 157°; C3-O4-C5-O6 0°; O4-C5-C7-C8 81°; C5-C7-C8-C9 -114° | 2.69 |

CC(C)[C@H]1O[C@H](C)[C@]1(SCc1nsc(O)n1)C(=N\O)/C(Cl)=N\O:

| conformer | shape | relative energy (kJ/mol) |
| --- | --- | --- |
| 1 | C1-C2-C4-O5 58°; C6-C8-S9-C10 26°; C8-S9-C10-C11 -102°; S9-C10-C11-N12 107°; S13-C14-O15-H38 -179° | 0.00 |
| 2 | C1-C2-C4-O5 46°; C6-C8-S9-C10 171°; C8-S9-C10-C11 91°; S9-C10-C11-N12 2°; S13-C14-O15-H38 -180° | 9.67 |
| 3 | C1-C2-C4-O5 47°; C6-C8-S9-C10 161°; C8-S9-C10-C11 133°; S9-C10-C11-N12 -128°; S13-C14-O15-H38 179° | 9.81 |
| 4 | C1-C2-C4-O5 58°; C6-C8-S9-C10 0°; C8-S9-C10-C11 67°; S9-C10-C11-N12 -126°; S13-C14-O15-H38 1° | 13.26 |
| 5 | C1-C2-C4-O5 57°; C6-C8-S9-C10 -166°; C8-S9-C10-C11 90°; S9-C10-C11-N12 -113°; S13-C14-O15-H38 -178° | 17.08 |

CSC(CO)CO:

| conformer | shape | relative energy (kJ/mol) |
| --- | --- | --- |
| 1 | C1-S2-C3-C4 -153°; S2-C3-C4-O5 67°; C3-C4-O5-H14 -56°; S2-C3-C6-O7 59°; C3-C6-O7-H17 -55° | 0.00 |
| 2 | C1-S2-C3-C4 -76°; S2-C3-C4-O5 -67°; C3-C4-O5-H14 57°; S2-C3-C6-O7 166°; C3-C6-O7-H17 -76° | 0.39 |
| 3 | C1-S2-C3-C4 -159°; S2-C3-C4-O5 -175°; C3-C4-O5-H14 174°; S2-C3-C6-O7 -164°; C3-C6-O7-H17 -54°; hydrogen bond O7-H···O5 2.01 Å | 3.87 |
| 4 | C1-S2-C3-C4 -73°; S2-C3-C4-O5 -57°; C3-C4-O5-H14 51°; S2-C3-C6-O7 -174°; C3-C6-O7-H17 -167° | 4.42 |
| 5 | C1-S2-C3-C4 -77°; S2-C3-C4-O5 168°; C3-C4-O5-H14 56°; S2-C3-C6-O7 178°; C3-C6-O7-H17 78°; hydrogen bond O5-H···O7 2.05 Å | 4.53 |

C[S@](=O)/C=C/C(N)=O:

| conformer | shape | relative energy (kJ/mol) |
| --- | --- | --- |
| 1 | C1-S2-C4-C5 119°; C4-C5-C6-N7 -180°; C5-C6-N7-H14 3° | 0.00 |
| 2 | C1-S2-C4-C5 115°; C4-C5-C6-N7 -32°; C5-C6-N7-H14 -24° | 11.52 |
| 3 | C1-S2-C4-C5 -120°; C4-C5-C6-N7 177°; C5-C6-N7-H14 -9° | 13.90 |